Conformers, calculated (gas phase, atoms numbered as in the SMILES, hydrogens last, ±0.1 kcal/mol)

NCc1cccc(/C=C\C2CC2)c1:

conformer: shape | ΔE (kcal/mol)
1: H14-N1-C2-C3 -57°; N1-C2-C3-C4 91°; C6-C7-C8-C9 145°; C8-C9-C10-C11 130° | 0.00
2: H14-N1-C2-C3 -57°; N1-C2-C3-C4 93°; C6-C7-C8-C9 -144°; C8-C9-C10-C11 160° | 0.03
3: H14-N1-C2-C3 -56°; N1-C2-C3-C4 -85°; C6-C7-C8-C9 39°; C8-C9-C10-C11 158° | 0.05
4: H14-N1-C2-C3 179°; N1-C2-C3-C4 138°; C6-C7-C8-C9 38°; C8-C9-C10-C11 157° | 0.17
5: H14-N1-C2-C3 179°; N1-C2-C3-C4 131°; C6-C7-C8-C9 -151°; C8-C9-C10-C11 49° | 1.20

CN(C)c1cccc(B(O)O)c1N(C)C[P@@](C)C1CCCC1:

1: C1-N2-C4-C5 32°; C7-C8-B9-O10 21°; C8-B9-O10-H32 5°; C8-B9-O11-H33 -7°; C8-C12-N13-C14 82° | 0.00
2: C1-N2-C4-C5 114°; C7-C8-B9-O10 -55°; C8-B9-O10-H32 -6°; C8-B9-O11-H33 -176°; C8-C12-N13-C14 108° | 3.12
3: C1-N2-C4-C5 115°; C7-C8-B9-O10 -48°; C8-B9-O10-H32 172°; C8-B9-O11-H33 -179°; C8-C12-N13-C14 -33° | 5.27
4: C1-N2-C4-C5 16°; C7-C8-B9-O10 -132°; C8-B9-O10-H32 175°; C8-B9-O11-H33 -172°; C8-C12-N13-C14 33° | 6.47
5: C1-N2-C4-C5 -119°; C7-C8-B9-O10 144°; C8-B9-O10-H32 -179°; C8-B9-O11-H33 175°; C8-C12-N13-C14 79° | 7.18

C=C[C@@H]([N+](=O)[O-])C(C)(C)c1cc(/N=N/c2cccs2)cnc1Cl:

1: C1-C2-C3-N4 128°; C2-C3-N4-O5 45°; C2-C3-C7-C8 -50°; C3-C7-C10-C11 118°; C11-C12-N13-N14 0° | 0.00
2: C1-C2-C3-N4 126°; C2-C3-N4-O5 39°; C2-C3-C7-C8 -61°; C3-C7-C10-C11 -118°; C11-C12-N13-N14 0° | 2.54
3: C1-C2-C3-N4 128°; C2-C3-N4-O5 45°; C2-C3-C7-C8 66°; C3-C7-C10-C11 118°; C11-C12-N13-N14 1° | 2.64
4: C1-C2-C3-N4 125°; C2-C3-N4-O5 -141°; C2-C3-C7-C8 -55°; C3-C7-C10-C11 117°; C11-C12-N13-N14 176° | 3.57
5: C1-C2-C3-N4 123°; C2-C3-N4-O5 -132°; C2-C3-C7-C8 -59°; C3-C7-C10-C11 85°; C11-C12-N13-N14 180° | 6.74

NN[C@@H]1CCNCC[C@@H]2CCCC[C@H]21:

1: H15-N1-N2-C3 149°; N1-N2-C3-C4 -171°; C8 on C9 equatorial; C3 on C14 equatorial; hydrogen bond N2-H···N6 2.13 Å | 0.00
2: H15-N1-N2-C3 157°; N1-N2-C3-C4 -69° | 2.50
3: H15-N1-N2-C3 -84°; N1-N2-C3-C4 56°; C8 on C9 equatorial; C3 on C14 equatorial | 3.92
4: H15-N1-N2-C3 88°; N1-N2-C3-C4 -74° | 4.38
5: H15-N1-N2-C3 -89°; N1-N2-C3-C4 55° | 5.56

NN[C@@H]1CCNCC[C@H]2CCCC[C@H]21:

1: H15-N1-N2-C3 154°; N1-N2-C3-C4 -71°; C8 on C9 equatorial; C3 on C14 axial | 0.00
2: H15-N1-N2-C3 -34°; N1-N2-C3-C4 57°; C8 on C9 equatorial; C3 on C14 axial | 0.96
3: H15-N1-N2-C3 -85°; N1-N2-C3-C4 -59°; C8 on C9 equatorial; C3 on C14 axial | 2.14
4: H15-N1-N2-C3 158°; N1-N2-C3-C4 -67°; C8 on C9 equatorial; C3 on C14 axial | 2.26

NC(=O)[C@@H]1[C@@H](C(=O)O)CCC[C@H]1C(=O)O[C@H]1CCNC1:

1: H21-N1-C2-O3 -176°; N1-C2-C4-C5 -86°; C4-C5-C6-O7 30°; C5-C6-O8-H25 -176°; C11-C12-C13-O14 102°; C2 on C4 equatorial; C6 on C5 equatorial; C13 on C12 equatorial; hydrogen bond N1-H···O7 2.24 Å | 0.00
2: H21-N1-C2-O3 2°; N1-C2-C4-C5 -155°; C4-C5-C6-O7 -163°; C5-C6-O8-H25 179°; C11-C12-C13-O14 86°; C2 on C4 equatorial; C6 on C5 equatorial; C13 on C12 equatorial; hydrogen bond N1-H···O14 2.20 Å | 0.98
3: H21-N1-C2-O3 3°; N1-C2-C4-C5 -154°; C4-C5-C6-O7 -162°; C5-C6-O8-H25 179°; C11-C12-C13-O14 -99°; C2 on C4 equatorial; C6 on C5 equatorial; C13 on C12 equatorial | 3.42
4: H21-N1-C2-O3 -9°; N1-C2-C4-C5 -173°; C4-C5-C6-O7 -20°; C5-C6-O8-H25 177°; C11-C12-C13-O14 8°; C2 on C4 axial; C6 on C5 axial; C13 on C12 axial | 4.03
5: H21-N1-C2-O3 -179°; N1-C2-C4-C5 -160°; C4-C5-C6-O7 -153°; C5-C6-O8-H25 178°; C11-C12-C13-O14 112°; hydrogen bond N1-H···O14 2.22 Å | 6.56